# Computed bond dissociation enthalpies (gas phase, 298.15 K, some bonds left out, machine-learned potential, ±0.5 kcal/mol)

## CN(C)C1CCCCC1Br

| bond | radicals formed | bond dissociation enthalpy (kcal/mol) |
| --- | --- | --- |
| C-Br | CN(C)C1[CH]CCCC1 + bromine atom ([Br]) | 70.6 |
| C-N | C[N]C + BrC1[CH]CCCC1 | 73.1 |
| C-N | methyl radical ([CH3]) + C[N]C1CCCCC1Br | 75.2 |
| C-H | [CH2]N(C)C1CCCCC1Br + hydrogen atom ([H]) | 90.8 |
| C-H | CN(C)C1CCCC[C]1Br + hydrogen atom ([H]) | 95.9 |
| C-H | CN(C)C1CCC[CH]C1Br + hydrogen atom ([H]) | 96.3 |
| C-H | CN(C)C1C[CH]CCC1Br + hydrogen atom ([H]) | 98.7 |
| C-H | CN(C)C1[CH]CCCC1Br + hydrogen atom ([H]) | 98.9 |
| C-H | CN(C)C1CC[CH]CC1Br + hydrogen atom ([H]) | 99.1 |

## CN(C)CNC(=O)Cc1ccccc1

| bond | radicals formed | bond dissociation enthalpy (kcal/mol) |
| --- | --- | --- |
| C-N | C[N]C + [CH2]NC(=O)Cc1ccccc1 | 75.9 |
| C-C | CN(C)CN[C]=O + benzyl radical ([CH2]c1ccccc1) | 76.2 |
| C-N | methyl radical ([CH3]) + C[N]CNC(=O)Cc1ccccc1 | 80.1 |
| C-H | CN(C)CNC(=O)[CH]c1ccccc1 + hydrogen atom ([H]) | 89.0 |
| C-N | [CH2]N(C)C + [NH]C(=O)Cc1ccccc1 | 91.8 |
| C-H | [CH2]N(C)CNC(=O)Cc1ccccc1 + hydrogen atom ([H]) | 92.2 |
| C-H | CN(C)[CH]NC(=O)Cc1ccccc1 + hydrogen atom ([H]) | 92.6 |
| C-N | CN(C)C[NH] + O=[C]Cc1ccccc1 | 98.9 |
| C-C | [CH2]C(=O)NCN(C)C + phenyl radical ([c]1ccccc1) | 100.5 |
| N-H | CN(C)C[N]C(=O)Cc1ccccc1 + hydrogen atom ([H]) | 107.6 |
| C-H | CN(C)CNC(=O)Cc1c[c]ccc1 + hydrogen atom ([H]) | 112.7 |
| C-H | CN(C)CNC(=O)Cc1[c]cccc1 + hydrogen atom ([H]) | 112.8 |
| C-H | CN(C)CNC(=O)Cc1cc[c]cc1 + hydrogen atom ([H]) | 113.0 |

## OCN(O)c1cnoc1

| bond | radicals formed | bond dissociation enthalpy (kcal/mol) |
| --- | --- | --- |
| N-O | OC[N]c1cnoc1 + hydroxyl radical ([OH]) | 51.7 |
| C-N | [CH2]O + O[N]c1cnoc1 | 62.2 |
| O-H | [O]N(CO)c1cnoc1 + hydrogen atom ([H]) | 74.4 |
| C-N | OC[N]O + [c]1cnoc1 | 89.6 |
| C-O | hydroxyl radical ([OH]) + [CH2]N(O)c1cnoc1 | 94.4 |
| C-H | O[CH]N(O)c1cnoc1 + hydrogen atom ([H]) | 97.2 |
| O-H | [O]CN(O)c1cnoc1 + hydrogen atom ([H]) | 108.4 |
| C-H | OCN(O)c1[c]noc1 + hydrogen atom ([H]) | 117.3 |
| C-H | OCN(O)c1[c]onc1 + hydrogen atom ([H]) | 119.6 |

## CN(CCl)C(=O)CCc1ccccc1

| bond | radicals formed | bond dissociation enthalpy (kcal/mol) |
| --- | --- | --- |
| C-C | [CH2]C(=O)N(C)CCl + benzyl radical ([CH2]c1ccccc1) | 75.1 |
| C-Cl | [CH2]N(C)C(=O)CCc1ccccc1 + chlorine atom ([Cl]) | 78.7 |
| C-C | CN([C]=O)CCl + [CH2]Cc1ccccc1 | 88.0 |
| C-H | CN(CCl)C(=O)C[CH]c1ccccc1 + hydrogen atom ([H]) | 88.2 |
| C-N | C[N]C(=O)CCc1ccccc1 + [CH2]Cl | 89.4 |
| C-N | methyl radical ([CH3]) + O=C(CCc1ccccc1)[N]CCl | 92.0 |
| C-N | C[N]CCl + O=[C]CCc1ccccc1 | 92.4 |
| C-H | CN(CCl)C(=O)[CH]Cc1ccccc1 + hydrogen atom ([H]) | 94.7 |
| C-H | [CH2]N(CCl)C(=O)CCc1ccccc1 + hydrogen atom ([H]) | 95.0 |
| C-H | CN([CH]Cl)C(=O)CCc1ccccc1 + hydrogen atom ([H]) | 95.3 |
| C-C | [CH2]CC(=O)N(C)CCl + phenyl radical ([c]1ccccc1) | 103.5 |
| C-H | CN(CCl)C(=O)CCc1[c]cccc1 + hydrogen atom ([H]) | 112.3 |
| C-H | CN(CCl)C(=O)CCc1c[c]ccc1 + hydrogen atom ([H]) | 112.5 |
| C-H | CN(CCl)C(=O)CCc1cc[c]cc1 + hydrogen atom ([H]) | 112.6 |

## NCCNC(=O)OCF

| bond | radicals formed | bond dissociation enthalpy (kcal/mol) |
| --- | --- | --- |
| C-C | [CH2]N + [CH2]NC(=O)OCF | 78.7 |
| C-N | amino radical ([NH2]) + [CH2]CNC(=O)OCF | 88.1 |
| C-H | N[CH]CNC(=O)OCF + hydrogen atom ([H]) | 91.7 |
| C-H | NC[CH]NC(=O)OCF + hydrogen atom ([H]) | 93.1 |
| C-O | NCCNC([O])=O + [CH2]F | 94.5 |
| C-O | NCCN[C]=O + [O]CF | 94.8 |
| C-N | [CH2]CN + [NH]C(=O)OCF | 100.0 |
| N-H | [NH]CCNC(=O)OCF + hydrogen atom ([H]) | 100.1 |
| C-H | NCCNC(=O)O[CH]F + hydrogen atom ([H]) | 101.7 |
| C-N | [NH]CCN + O=[C]OCF | 103.7 |
| N-H | NCC[N]C(=O)OCF + hydrogen atom ([H]) | 110.1 |
| C-F | [CH2]OC(=O)NCCN + fluorine atom ([F]) | 115.8 |

## COc1cccc(C(=O)CN)c1

| bond | radicals formed | bond dissociation enthalpy (kcal/mol) |
| --- | --- | --- |
| C-O | methyl radical ([CH3]) + NCC(=O)c1cccc([O])c1 | 66.7 |
| C-H | COc1cccc(C(=O)[CH]N)c1 + hydrogen atom ([H]) | 75.7 |
| C-C | COc1cccc([C]=O)c1 + [CH2]N | 77.7 |
| C-N | [CH2]C(=O)c1cccc(OC)c1 + amino radical ([NH2]) | 80.7 |
| C-C | COc1c[c]ccc1 + NC[C]=O | 98.0 |
| C-H | [CH2]Oc1cccc(C(=O)CN)c1 + hydrogen atom ([H]) | 98.2 |
| N-H | COc1cccc(C(=O)C[NH])c1 + hydrogen atom ([H]) | 100.2 |
| C-O | methoxy radical (C[O]) + NCC(=O)c1c[c]ccc1 | 102.6 |
| C-H | COc1cc[c]c(C(=O)CN)c1 + hydrogen atom ([H]) | 112.7 |
| C-H | COc1c[c]cc(C(=O)CN)c1 + hydrogen atom ([H]) | 112.9 |
| C-H | COc1[c]c(C(=O)CN)ccc1 + hydrogen atom ([H]) | 113.2 |
| C-H | COc1[c]ccc(C(=O)CN)c1 + hydrogen atom ([H]) | 113.5 |